Enthalpies of isomers (calculated, isolated molecules, 298.15 K):

C14H29BrN4O3 (±1.3 kJ/mol)

isomer: ΔH relative to the lowest isomer listed (kJ/mol)
- C[C@H](Br)O[C@H]1[C@H](CN)NCC[C@@H]1C(=O)O[C@H](N)NC(C)(C)C: 0
- C[C@H](Br)O[C@H]1[C@H](C(=O)O[C@@H](N)NC(C)(C)C)CCN[C@H]1CN: 4
- C[C@H](Br)O[C@@H]1[C@H](C(=O)O[C@H](N)NC(C)(C)C)CCN[C@H]1CN: 5
- C[C@H](Br)O[C@H]1[C@H](CN)NCC[C@@H]1C(=O)O[C@@H](N)NC(C)(C)C: 9

C10H9NO4 (±3 kJ/mol)

- O=Cc1cccc(NC(=O)CC(=O)O)c1: 0
- N#Cc1ccc(CC(O)(O)C(=O)O)cc1: 38
- Nc1ccc(C(=O)CC(=O)C(=O)O)cc1: 45
- CC(=O)c1cccc(C(=O)C[N+](=O)[O-])c1: 352
- CC(=O)C(=O)Cc1ccc([N+](=O)[O-])cc1: 363